# Calculated bond dissociation enthalpies (isolated molecules, 298.15 K, machine-learned potential, ±3 kJ/mol)

## C=Cc1ccc2ccc(-c3ccccc3)cc2n1

bond: radicals formed | bond dissociation enthalpy (kJ/mol)
- C-C: C=Cc1ccc2cc[c]cc2n1 + [c]1ccccc1 | 495
- C-H: C=Cc1ccc2ccc(-c3ccccc3)[c]c2n1 + [H] | 480
- C-H: C=Cc1ccc2ccc(-c3cc[c]cc3)cc2n1 + [H] | 473
- C-H: C=Cc1ccc2[c]cc(-c3ccccc3)cc2n1 + [H] | 472
- C-H: C=Cc1ccc2c[c]c(-c3ccccc3)cc2n1 + [H] | 472
- C-H: C=Cc1ccc2ccc(-c3c[c]ccc3)cc2n1 + [H] | 471
- C-H: C=Cc1c[c]c2ccc(-c3ccccc3)cc2n1 + [H] | 470
- C-H: C=Cc1ccc2ccc(-c3[c]cccc3)cc2n1 + [H] | 470
- C-H: C=Cc1[c]cc2ccc(-c3ccccc3)cc2n1 + [H] | 469
- C-C: [CH]=C + [c]1ccc2ccc(-c3ccccc3)cc2n1 | 466
- C-H: [CH]=Cc1ccc2ccc(-c3ccccc3)cc2n1 + [H] | 463
- C-H: C=[C]c1ccc2ccc(-c3ccccc3)cc2n1 + [H] | 440

## C=Cc1ccc2ccc(C#N)cc2n1

- C-C: C=Cc1ccc2cc[c]cc2n1 + [C]#N | 557
- C-H: C=Cc1ccc2ccc(C#N)[c]c2n1 + [H] | 488
- C-H: C=Cc1ccc2c[c]c(C#N)cc2n1 + [H] | 481
- C-H: C=Cc1ccc2[c]cc(C#N)cc2n1 + [H] | 475
- C-H: C=Cc1c[c]c2ccc(C#N)cc2n1 + [H] | 472
- C-H: C=Cc1[c]cc2ccc(C#N)cc2n1 + [H] | 470
- C-C: [CH]=C + N#Cc1ccc2cc[c]nc2c1 | 469
- C-H: [CH]=Cc1ccc2ccc(C#N)cc2n1 + [H] | 463
- C-H: C=[C]c1ccc2ccc(C#N)cc2n1 + [H] | 440

## C=Cc1ccc2ccc(C#N)nc2c1

- C-C: C=Cc1ccc2cc[c]nc2c1 + [C]#N | 523
- C-C: [CH]=C + N#Cc1ccc2cc[c]cc2n1 | 489
- C-H: C=Cc1[c]c2nc(C#N)ccc2cc1 + [H] | 484
- C-H: C=Cc1ccc2c[c]c(C#N)nc2c1 + [H] | 480
- C-H: C=Cc1c[c]c2ccc(C#N)nc2c1 + [H] | 474
- C-H: C=Cc1ccc2[c]cc(C#N)nc2c1 + [H] | 474
- C-H: C=Cc1[c]cc2ccc(C#N)nc2c1 + [H] | 471
- C-H: [CH]=Cc1ccc2ccc(C#N)nc2c1 + [H] | 464
- C-H: C=[C]c1ccc2ccc(C#N)nc2c1 + [H] | 429

## C=Cc1ccc2ccc(C(=O)O)cc2n1

- C-H: C=Cc1ccc2ccc(C(=O)O)[c]c2n1 + [H] | 485
- C-H: C=Cc1ccc2c[c]c(C(=O)O)cc2n1 + [H] | 480
- C-H: C=Cc1ccc2[c]cc(C(=O)O)cc2n1 + [H] | 473
- C-H: C=Cc1c[c]c2ccc(C(=O)O)cc2n1 + [H] | 471
- C-H: C=Cc1[c]cc2ccc(C(=O)O)cc2n1 + [H] | 469
- C-C: [CH]=C + O=C(O)c1ccc2cc[c]nc2c1 | 467
- C-H: [CH]=Cc1ccc2ccc(C(=O)O)cc2n1 + [H] | 463
- O-H: C=Cc1ccc2ccc(C([O])=O)cc2n1 + [H] | 459
- C-O: C=Cc1ccc2ccc([C]=O)cc2n1 + [OH] | 458
- C-C: C=Cc1ccc2cc[c]cc2n1 + O=[C]O | 446
- C-H: C=[C]c1ccc2ccc(C(=O)O)cc2n1 + [H] | 441

## C=Cc1ccc2ccc(C(=O)OC)cc2n1

- C-H: C=Cc1ccc2ccc(C(=O)OC)[c]c2n1 + [H] | 485
- C-H: C=Cc1ccc2c[c]c(C(=O)OC)cc2n1 + [H] | 479
- C-H: C=Cc1ccc2[c]cc(C(=O)OC)cc2n1 + [H] | 473
- C-H: C=Cc1c[c]c2ccc(C(=O)OC)cc2n1 + [H] | 471
- C-H: C=Cc1[c]cc2ccc(C(=O)OC)cc2n1 + [H] | 469
- C-C: [CH]=C + COC(=O)c1ccc2cc[c]nc2c1 | 467
- C-H: [CH]=Cc1ccc2ccc(C(=O)OC)cc2n1 + [H] | 463
- C-C: C=Cc1ccc2cc[c]cc2n1 + CO[C]=O | 450
- C-H: C=[C]c1ccc2ccc(C(=O)OC)cc2n1 + [H] | 441
- C-O: C=Cc1ccc2ccc([C]=O)cc2n1 + C[O] | 421
- C-H: [CH2]OC(=O)c1ccc2ccc(C=C)nc2c1 + [H] | 415
- C-O: C=Cc1ccc2ccc(C([O])=O)cc2n1 + [CH3] | 368

## C=Cc1ccc2ccc(C(=O)OC)nc2c1

- C-C: [CH]=C + COC(=O)c1ccc2cc[c]cc2n1 | 488
- C-H: C=Cc1[c]c2nc(C(=O)OC)ccc2cc1 + [H] | 483
- C-H: C=Cc1ccc2c[c]c(C(=O)OC)nc2c1 + [H] | 481
- C-H: C=Cc1c[c]c2ccc(C(=O)OC)nc2c1 + [H] | 472
- C-H: C=Cc1ccc2[c]cc(C(=O)OC)nc2c1 + [H] | 471
- C-H: C=Cc1[c]cc2ccc(C(=O)OC)nc2c1 + [H] | 470
- C-H: [CH]=Cc1ccc2ccc(C(=O)OC)nc2c1 + [H] | 464
- C-H: C=[C]c1ccc2ccc(C(=O)OC)nc2c1 + [H] | 430
- C-O: C=Cc1ccc2ccc([C]=O)nc2c1 + C[O] | 420
- C-C: C=Cc1ccc2cc[c]nc2c1 + CO[C]=O | 415
- C-H: [CH2]OC(=O)c1ccc2ccc(C=C)cc2n1 + [H] | 414
- C-O: C=Cc1ccc2ccc(C([O])=O)nc2c1 + [CH3] | 366

## C=Cc1ccc2ccc(C(C)(C)C)cc2n1

- C-H: C=Cc1ccc2ccc(C(C)(C)C)[c]c2n1 + [H] | 475
- C-H: C=Cc1ccc2[c]cc(C(C)(C)C)cc2n1 + [H] | 471
- C-H: C=Cc1c[c]c2ccc(C(C)(C)C)cc2n1 + [H] | 470
- C-H: C=Cc1[c]cc2ccc(C(C)(C)C)cc2n1 + [H] | 469
- C-H: C=Cc1ccc2c[c]c(C(C)(C)C)cc2n1 + [H] | 467
- C-C: [CH]=C + CC(C)(C)c1ccc2cc[c]nc2c1 | 465
- C-H: [CH]=Cc1ccc2ccc(C(C)(C)C)cc2n1 + [H] | 463
- C-H: C=[C]c1ccc2ccc(C(C)(C)C)cc2n1 + [H] | 440
- C-H: [CH2]C(C)(C)c1ccc2ccc(C=C)nc2c1 + [H] | 427
- C-C: C=Cc1ccc2cc[c]cc2n1 + C[C](C)C | 415
- C-C: C=Cc1ccc2ccc([C](C)C)cc2n1 + [CH3] | 315

## C=Cc1ccc2ccc(C(C)(C)C)nc2c1

- C-C: [CH]=C + CC(C)(C)c1ccc2cc[c]cc2n1 | 487
- C-H: C=Cc1[c]c2nc(C(C)(C)C)ccc2cc1 + [H] | 482
- C-H: C=Cc1c[c]c2ccc(C(C)(C)C)nc2c1 + [H] | 471
- C-H: C=Cc1[c]cc2ccc(C(C)(C)C)nc2c1 + [H] | 470
- C-H: C=Cc1ccc2[c]cc(C(C)(C)C)nc2c1 + [H] | 469
- C-H: C=Cc1ccc2c[c]c(C(C)(C)C)nc2c1 + [H] | 467
- C-H: [CH]=Cc1ccc2ccc(C(C)(C)C)nc2c1 + [H] | 464
- C-H: C=[C]c1ccc2ccc(C(C)(C)C)nc2c1 + [H] | 430
- C-H: [CH2]C(C)(C)c1ccc2ccc(C=C)cc2n1 + [H] | 426
- C-C: C=Cc1ccc2cc[c]nc2c1 + C[C](C)C | 397
- C-C: C=Cc1ccc2ccc([C](C)C)nc2c1 + [CH3] | 316